**Geometry of CC(=O)CC(=N)CC#N, C6H8N2O (calculated, isolated molecules, Å, at the energy minimum)**

Rotational constants (GHz): 1.910, 1.458, 1.026

17
C6H8N2O
C -0.7997 -1.0278 2.1145
C -0.8555 -0.5798 0.6820
O -1.8549 -0.1194 0.1781
C 0.4306 -0.7370 -0.1166
C 0.4374 0.0465 -1.4016
N 0.6549 -0.4238 -2.5608
C 0.1586 1.5348 -1.3063
C 0.7146 2.1228 -0.0888
N 1.1551 2.5222 0.9030
H -0.3514 -2.0182 2.1904
H -1.7967 -1.0297 2.5422
H -0.1627 -0.3379 2.6701
H 0.5687 -1.8003 -0.3248
H 1.2680 -0.4248 0.5124
H 0.7901 -1.4326 -2.5202
H -0.9219 1.6788 -1.2872
H 0.5647 2.0263 -2.1862